**Conformers of C=C[C@H]1CC[C@H](/C=C\C(F)(F)F)C1 (calculated, isolated molecules, atoms numbered as in the SMILES, hydrogens last, machine-learned potential, ±0.4 kJ/mol)**

conformer: shape, relative energy (kJ/mol)
1: C1-C2-C3-C4 120°; C5-C6-C7-C8 122°; C7-C8-C9-F10 -60°, 0.00
2: C1-C2-C3-C4 -117°; C5-C6-C7-C8 130°; C7-C8-C9-F10 175°, 3.55
3: C1-C2-C3-C4 5°; C5-C6-C7-C8 118°; C7-C8-C9-F10 -179°, 3.55
4: C1-C2-C3-C4 2°; C5-C6-C7-C8 115°; C7-C8-C9-F10 -57°, 3.69